Computed geometry (isolated molecules, Å, at the energy minimum):

31
C10H20O
H 1.610 1.963 -1.792
H -2.345 -2.196 0.654
H -0.570 -3.997 0.754
C -1.503 -2.215 -0.044
C 1.738 -0.058 -0.048
C 0.729 1.993 -1.146
H -0.573 2.160 1.225
C -1.075 0.144 0.678
C -0.070 1.193 1.136
H 1.227 -2.059 -0.645
H -0.238 -3.731 -0.954
C -1.002 -3.646 -0.184
H -0.051 -1.587 1.398
H -0.042 1.418 -1.663
C 0.726 -1.097 -0.528
C 0.271 3.439 -0.999
H 2.555 0.031 -0.766
H 0.340 -0.825 -1.516
C -0.446 -1.227 0.442
O 0.490 0.848 2.406
H -1.547 0.489 -0.248
H 2.171 -0.400 0.893
H -1.815 -4.320 -0.450
H -0.230 0.759 3.034
H 0.146 3.907 -1.975
H 1.003 4.022 -0.440
H -1.894 -1.866 -1.006
H -1.877 0.066 1.418
C 1.108 1.318 0.175
H 1.844 1.958 0.670
H -0.682 3.515 -0.478
SMILES: CC[C@H]1CC[C@@H](CC)[C@H](O)C1

26
C8H14ClNO2
H 0.949 0.943 1.236
C 1.019 -1.123 0.693
H 1.364 -1.788 -1.307
H -0.490 -0.115 -2.080
C -1.079 1.954 -0.392
H 0.492 -1.453 1.585
H 0.102 3.003 1.106
C 0.704 -2.030 -0.477
H -0.439 2.266 -1.223
N 2.476 -1.215 1.049
O 2.756 -1.356 2.227
H -1.378 -2.217 -0.039
Cl 1.059 -3.727 -0.040
H -2.106 1.990 -0.763
H -1.535 2.604 1.621
H -0.962 -2.538 -1.714
O 3.281 -1.101 0.137
C -0.754 0.505 -0.041
C -1.072 -0.428 -1.207
H 1.356 0.652 -0.455
C -0.931 2.925 0.771
H -1.259 3.923 0.488
H -2.124 -0.336 -1.479
C 0.708 0.333 0.365
H -1.382 0.211 0.809
C -0.755 -1.881 -0.871
SMILES: CC[C@H]1CC[C@H](Cl)[C@@H]([N+](=O)[O-])C1

34
C11H20O3
H -1.131 4.157 -0.982
H -0.429 -2.646 -2.599
C 1.390 0.880 0.091
H -0.566 -1.867 0.801
H 2.275 1.298 0.571
H -0.815 1.043 -1.577
H -2.383 2.600 0.514
H 0.573 2.778 -0.499
H 0.039 2.237 1.084
H -0.836 -3.251 -0.977
C -0.278 -0.989 0.215
O 0.071 -1.395 -1.099
C -0.807 -2.365 -1.619
O 2.065 -1.273 0.841
H 0.714 -0.117 1.880
C -1.406 0.039 0.211
H 4.167 -2.507 1.799
C 3.266 -3.103 1.668
H 3.223 -3.884 2.418
H 3.301 -3.537 0.671
C -1.948 3.551 -1.370
C -2.182 2.308 -0.521
C -1.024 1.315 -0.537
H -3.081 1.797 -0.875
C 0.956 -0.359 0.843
H -2.305 -0.400 -0.227
H -1.825 -1.982 -1.732
H -1.701 3.276 -2.396
H -1.656 0.284 1.249
C 2.059 -2.222 1.790
H -2.838 4.178 -1.397
O 1.195 -2.336 2.625
C 0.254 1.900 0.063
H 1.664 0.592 -0.925
SMILES: CC[C@H]1CC[C@H](OC(C)=O)[C@H](OC)C1

34
C11H20O3
C 0.817 0.596 -0.606
H 0.537 0.630 1.506
H 0.205 2.581 2.641
C -2.562 -3.469 0.336
C -1.220 -1.290 0.395
H -0.233 -2.672 -0.952
O -0.174 2.347 0.620
H -1.998 -3.855 1.186
H 0.360 1.039 -1.492
O 2.380 1.338 -2.640
C 4.092 2.176 -1.172
H 1.544 -1.287 0.073
C -0.016 0.942 0.608
H -1.942 0.457 1.437
C -2.597 -1.947 0.354
H 1.555 -1.095 -1.678
H -0.927 -1.259 -1.730
H -3.166 -1.611 1.225
O 2.108 1.199 -0.410
H -0.684 -1.677 1.271
C -0.382 -1.598 -0.843
C -1.359 0.223 0.544
C -0.533 2.858 1.882
H -3.134 -1.579 -0.525
H -0.559 3.940 1.790
C 0.973 -0.904 -0.777
H -3.569 -3.881 0.390
H -1.910 0.623 -0.313
C 2.782 1.535 -1.522
H -1.517 2.510 2.205
H -2.100 -3.852 -0.573
H 3.924 3.012 -0.497
H 4.583 2.513 -2.078
H 4.722 1.454 -0.655
SMILES: CC[C@H]1CC[C@H](OC(C)=O)[C@@H](OC)C1

34
C11H20O3
H -3.076 1.854 1.987
C -0.931 0.659 -1.488
C -1.462 0.445 2.361
C -1.159 -0.009 0.936
H 0.977 0.108 1.164
H -3.608 0.196 2.248
C 0.435 0.009 -1.564
O 1.407 1.037 -1.269
H -1.281 -0.395 3.037
H -2.267 1.558 -0.069
H 0.639 -0.388 -2.555
H -0.748 1.225 2.643
H -0.573 1.928 0.216
H 1.062 -3.689 -0.758
C -2.884 0.950 2.562
H -0.039 -3.442 0.617
H 1.615 -1.478 -0.577
H -1.889 -0.777 0.658
O 2.978 -0.118 -2.399
H -1.661 -0.086 -1.810
H -3.074 1.180 3.609
H -0.969 1.488 -2.196
C 2.649 0.842 -1.750
H 3.056 2.922 -1.448
C 0.232 -0.633 0.860
O -0.291 -2.140 -0.989
H -0.657 -4.121 -0.899
H 3.828 1.836 -0.299
C 0.582 -1.114 -0.543
C 3.559 1.964 -1.347
H 4.458 1.933 -1.953
C -1.264 1.131 -0.076
H 0.313 -1.464 1.565
C 0.044 -3.409 -0.473
SMILES: CC[C@H]1CC[C@@H](OC(C)=O)[C@H](OC)C1

31
C10H20O
H -2.841 1.037 -0.536
C -1.922 0.573 -0.153
C 1.841 -1.708 -0.295
H -0.678 2.257 -0.699
H -0.705 -2.659 -0.165
H -0.847 1.032 -1.938
C 1.768 1.201 -1.137
H -2.150 -1.111 -1.439
H 2.577 -0.454 1.324
C 0.546 -0.978 -0.666
H 2.636 -1.409 -0.980
H -0.546 -1.478 1.125
H 1.683 -2.777 -0.464
H 2.730 0.850 -0.766
H 3.195 -2.100 1.343
H 1.728 0.995 -2.209
C 0.600 0.536 -0.422
H 1.547 -1.775 1.861
H 1.736 2.283 -1.005
C -2.034 2.112 1.643
H 0.397 -1.118 -1.746
H 0.703 0.702 0.655
H -2.921 2.556 1.177
H -1.164 2.722 1.388
H -2.809 -1.343 0.180
C -0.715 1.177 -0.861
H -2.160 2.119 2.723
O -1.876 0.769 1.255
C -1.968 -0.927 -0.377
C -0.662 -1.588 0.046
C 2.313 -1.495 1.139
SMILES: CC[C@H]1CC[C@@H](OC)C[C@@H]1C